# Tautomeric equilibria (computed, isolated molecules, 298.15 K, ±0.3 to 0.7 kcal/mol)

tautomer A: tautomer B, ΔH (A to B) (kcal/mol), ΔG (A to B) (kcal/mol)
OCc1cc(C(F)(F)F)n[nH]1: OCc1cc(C(F)(F)F)[nH]n1, 1.5, 1.3
CC(=O)Nc1ccc(C(N)=O)cc1: C=C(O)N=C1C=CC(C(N)=O)C=C1, 49.2, 49.9
CC(=O)Nc1ccc(C(N)=O)cc1: CC(O)=Nc1ccc(C(N)=O)cc1, 10.1, 10.5
CC(=O)Nc1ccc(C(N)=O)cc1: C=C(O)Nc1ccc(C(N)=O)cc1, 24.3, 24.9
CC(=O)Nc1ccc(C(N)=O)cc1: CC(=O)N=C1C=CC(C(=N)O)C=C1, 44.9, 45.0
CCCC=CO: CCCCC=O, -8.5, -8.7
CC(=O)CC1C=CC1: C=C(O)CC1C=CC1, 11.7, 12.5
CC(=O)CC1C=CC1: CC(O)=CC1C=CC1, 10.0, 10.9
NC(=O)CC#CCC(F)(F)F: NC(O)=CC#CCC(F)(F)F, 15.7, 15.9
NC(=O)CC#CCC(F)(F)F: N=C(O)CC#CCC(F)(F)F, 12.2, 12.6
O=[N+]([O-])c1cccc(Cc2ccccc2)n1: O=[N+]([O-])C1=CC=CC(=Cc2ccccc2)N1, 16.5, 16.5